# Reaction enthalpies from bond strengths (computed, gas phase, 298.15 K, bond dissociation enthalpies in kJ/mol, from a machine-learned potential, ±2 kJ/mol)

C#CCC(N)F + water, O → hydroxymethylacetylene, C#CCO + NCF: ΔH 80.0 kJ/mol
  broken: C-C in C#CCC(N)F 337.6, O-H in water, O 496.4
  formed: C-O in hydroxymethylacetylene, C#CCO 337.1, C-H in NCF 416.9

C#CCCC(N)S(C)=O + water, O → hydroxymethylacetylene, C#CCO + CC(N)S(C)=O: ΔH 66.4 kJ/mol
  broken: C-C in C#CCCC(N)S(C)=O 326.1, O-H in water, O 496.4
  formed: C-O in hydroxymethylacetylene, C#CCO 337.1, C-H in CC(N)S(C)=O 419.0

C=C(C)CC(N)C(=O)O + ammonia, N → C=C(C)CN + glycine, NCC(=O)O: ΔH 51.6 kJ/mol
  broken: C-C in C=C(C)CC(N)C(=O)O 243.2, N-H in ammonia, N 448.6
  formed: C-N in C=C(C)CN 304.1, C-H in glycine, NCC(=O)O 336.1